Heats of reaction, calculated (gas phase, 298.15 K, ±0.02 eV)

reaction: type | heat of reaction (eV) | ΔG (eV)
- O=C1CC(C2CC2)N1 + ClCl -> O=C1NC(C2CC2)C1Cl + Cl: chlorination of a saturated carbon | -1.157 | -1.140
- O=C1CC(C2CCC2)N1 + [H][H] -> CCC(C)C1CC(=O)N1: opening of the four-membered ring with hydrogen | -1.529 | -1.216
- O=C1CC(C2CO2)N1 + ClCl -> O=C1CC(C2(Cl)CO2)N1 + Cl: chlorination of a saturated carbon | -1.374 | -1.347
- O=C1CC(CCl)N1 + ClCl -> O=C1CC(Cl)(CCl)N1 + Cl: chlorination of a saturated carbon | -1.324 | -1.284
- O=C1CC(CF)N1 + C -> CC1CC(=O)N1 + CF: exchange of groups with methane | 0.213 | 0.162
- O=C1CC(CO)N1 -> C=C1CC(=O)N1 + O: loss of water | 0.309 | -0.178
- O=C1CC(Cl)N1 + ClCl -> O=C1NC(Cl)C1Cl + Cl: chlorination of a saturated carbon | -1.096 | -1.079
- O=C1CC(F)N1 + ClCl -> O=C1CC(F)(Cl)N1 + Cl: chlorination of a saturated carbon | -1.277 | -1.246
- O=C1CC(O)N1 -> O=C1CC(=O)N1 + [H][H]: loss of hydrogen from the alcohol | 0.318 | -0.033
- O=C1CC([N+](=O)[O-])N1 + ClCl -> O=C1CC(Cl)([N+](=O)[O-])N1 + Cl: chlorination of a saturated carbon | -1.115 | -1.086
- O=C1CC([SiH3])N1 + ClCl -> O=C1NC([SiH3])C1Cl + Cl: chlorination of a saturated carbon | -1.142 | -1.112
- O=C1CCN1 + ClCl -> O=C1CC(Cl)N1 + Cl: chlorination of a saturated carbon | -1.353 | -1.325